Enthalpies of homolysis, calculated (gas phase, 298.15 K, some bonds left out, from a machine-learned potential, ±0.02 eV)

CC(=O)CCC(C)C(C)=O

bond: radicals formed; enthalpy of homolysis (eV)
- C-H: [CH2]C(CCC(C)=O)C(C)=O + [H]; 4.396
- C-H: CC(=O)C[CH]C(C)C(C)=O + [H]; 4.300
- C-H: [CH2]C(=O)CCC(C)C(C)=O + [H]; 4.199
- C-H: [CH2]C(=O)C(C)CCC(C)=O + [H]; 4.191
- C-H: CC(=O)[CH]CC(C)C(C)=O + [H]; 3.998
- C-H: C[C](CCC(C)=O)C(C)=O + [H]; 3.832
- C-C: [CH2]C(C)=O + [CH2]C(C)C(C)=O; 3.735
- C-C: C[C]=O + [CH2]CC(C)C(C)=O; 3.693
- C-C: [CH3] + CC(=O)C(C)CC[C]=O; 3.690
- C-C: CC(=O)CCC(C)[C]=O + [CH3]; 3.666
- C-C: C[CH]CCC(C)=O + C[C]=O; 3.611
- C-C: CC(=O)[CH]CCC(C)=O + [CH3]; 3.510
- C-C: [CH2]CC(C)=O + C[CH]C(C)=O; 3.510

CC(=O)CCC(C)C(C)C

- C-H: [CH2]C(C)C(C)CCC(C)=O + [H]; 4.395
- C-H: [CH2]C(CCC(C)=O)C(C)C + [H]; 4.366
- C-H: CC(=O)C[CH]C(C)C(C)C + [H]; 4.286
- C-H: C[C](CCC(C)=O)C(C)C + [H]; 4.202
- C-H: [CH2]C(=O)CCC(C)C(C)C + [H]; 4.189
- C-H: C[C](C)C(C)CCC(C)=O + [H]; 4.133
- C-H: CC(=O)[CH]CC(C)C(C)C + [H]; 3.926
- C-C: C[CH]C(C)CCC(C)=O + [CH3]; 3.776
- C-C: CC(=O)CC[CH]C(C)C + [CH3]; 3.776
- C-C: [CH2]CC(C)=O + C[CH]C(C)C; 3.741
- C-C: C[CH]CCC(C)=O + C[CH]C; 3.666
- C-C: [CH3] + CC(C)C(C)CC[C]=O; 3.663
- C-C: C[C]=O + [CH2]CC(C)C(C)C; 3.628
- C-C: [CH2]C(C)=O + [CH2]C(C)C(C)C; 3.609

CC(=O)CCC(C)C(N)=O

- N-H: CC(=O)CCC(C)C([NH])=O + [H]; 4.908
- C-H: [CH2]C(CCC(C)=O)C(N)=O + [H]; 4.433
- C-N: CC(=O)CCC(C)[C]=O + [NH2]; 4.333
- C-H: CC(=O)C[CH]C(C)C(N)=O + [H]; 4.276
- C-H: [CH2]C(=O)CCC(C)C(N)=O + [H]; 4.159
- C-H: CC(=O)[CH]CC(C)C(N)=O + [H]; 4.024
- C-H: C[C](CCC(C)=O)C(N)=O + [H]; 3.972
- C-C: C[CH]CCC(C)=O + N[C]=O; 3.830
- C-C: [CH2]C(C)=O + [CH2]C(C)C(N)=O; 3.777
- C-C: C[C]=O + [CH2]CC(C)C(N)=O; 3.736
- C-C: [CH3] + CC(CC[C]=O)C(N)=O; 3.713
- C-C: [CH2]CC(C)=O + C[CH]C(N)=O; 3.678
- C-C: CC(=O)CC[CH]C(N)=O + [CH3]; 3.663

CC(=O)CCC(C)C1CC1

- C-H: CC(=O)CCC(C)C1[CH]C1 + [H]; 4.707
- C-H: CC(=O)CCC(C)[C]1CC1 + [H]; 4.609
- C-H: [CH2]C(CCC(C)=O)C1CC1 + [H]; 4.416
- C-H: CC(=O)C[CH]C(C)C1CC1 + [H]; 4.313
- C-C: C[CH]CCC(C)=O + [CH]1CC1; 4.252
- C-H: [CH2]C(=O)CCC(C)C1CC1 + [H]; 4.207
- C-H: C[C](CCC(C)=O)C1CC1 + [H]; 4.180
- C-H: CC(=O)[CH]CC(C)C1CC1 + [H]; 3.962
- C-C: CC(=O)CC[CH]C1CC1 + [CH3]; 3.770
- C-C: [CH2]CC(C)=O + C[CH]C1CC1; 3.766
- C-C: [CH2]C(C)=O + [CH2]C(C)C1CC1; 3.667
- C-C: [CH3] + CC(CC[C]=O)C1CC1; 3.667
- C-C: C[C]=O + [CH2]CC(C)C1CC1; 3.646

CC(=O)CCC(C)CO

- O-H: CC(=O)CCC(C)C[O] + [H]; 4.610
- C-H: [CH2]C(CO)CCC(C)=O + [H]; 4.395
- C-H: CC(=O)C[CH]C(C)CO + [H]; 4.278
- C-H: C[C](CO)CCC(C)=O + [H]; 4.211
- C-O: [CH2]C(C)CCC(C)=O + [OH]; 4.208
- C-H: [CH2]C(=O)CCC(C)CO + [H]; 4.186
- C-H: CC(=O)CCC(C)[CH]O + [H]; 4.126
- C-C: [CH2]CC(C)=O + C[CH]CO; 3.930
- C-H: CC(=O)[CH]CC(C)CO + [H]; 3.916
- C-C: CC(=O)CC[CH]CO + [CH3]; 3.842
- C-C: C[CH]CCC(C)=O + [CH2]O; 3.809
- C-C: [CH3] + CC(CO)CC[C]=O; 3.757
- C-C: C[C]=O + [CH2]CC(C)CO; 3.753
- C-C: [CH2]C(C)=O + [CH2]C(C)CO; 3.744

CC(=O)CCC(C)OS(=O)(=O)O

- O-H: CC(=O)CCC(C)OS([O])(=O)=O + [H]; 4.841
- C-H: [CH2]C(CCC(C)=O)OS(=O)(=O)O + [H]; 4.447
- C-H: CC(=O)C[CH]C(C)OS(=O)(=O)O + [H]; 4.330
- C-H: C[C](CCC(C)=O)OS(=O)(=O)O + [H]; 4.256
- C-O: C[CH]CCC(C)=O + [O]S(=O)(=O)O; 4.256
- O-S: CC(=O)CCC(C)O[S](=O)=O + [OH]; 4.242
- C-H: [CH2]C(=O)CCC(C)OS(=O)(=O)O + [H]; 4.195
- C-C: [CH2]CC(C)=O + C[CH]OS(=O)(=O)O; 4.181
- C-H: CC(=O)[CH]CC(C)OS(=O)(=O)O + [H]; 4.125
- C-C: CC(=O)CC[CH]OS(=O)(=O)O + [CH3]; 3.946
- C-C: [CH2]C(C)=O + [CH2]C(C)OS(=O)(=O)O; 3.939
- O-S: CC(=O)CCC(C)[O] + O=[S](=O)O; 3.901
- C-C: C[C]=O + [CH2]CC(C)OS(=O)(=O)O; 3.873
- C-C: [CH3] + CC(CC[C]=O)OS(=O)(=O)O; 3.815

CC(=O)CCC(C)S

- C-H: [CH2]C(S)CCC(C)=O + [H]; 4.376
- C-H: CC(=O)C[CH]C(C)S + [H]; 4.282
- C-H: [CH2]C(=O)CCC(C)S + [H]; 4.183
- C-H: C[C](S)CCC(C)=O + [H]; 4.058
- C-H: CC(=O)[CH]CC(C)S + [H]; 4.016
- S-H: CC(=O)CCC(C)[S] + [H]; 3.798
- C-C: [CH3] + CC(S)CC[C]=O; 3.691
- C-C: C[C]=O + [CH2]CC(C)S; 3.680
- C-C: CC(=O)CC[CH]S + [CH3]; 3.668
- C-C: [CH2]CC(C)=O + C[CH]S; 3.663
- C-C: [CH2]C(C)=O + [CH2]C(C)S; 3.654
- C-S: C[CH]CCC(C)=O + [SH]; 3.267

CC(=O)CCC(C)[N+](=O)[O-]

- C-H: CC(=O)C[CH]C(C)[N+](=O)[O-] + [H]; 4.364
- C-H: [CH2]C(=O)CCC(C)[N+](=O)[O-] + [H]; 4.193
- C-H: C[C](CCC(C)=O)[N+](=O)[O-] + [H]; 4.058
- C-H: CC(=O)[CH]CC(C)[N+](=O)[O-] + [H]; 4.056
- C-C: CC(=O)CC[CH][N+](=O)[O-] + [CH3]; 3.876
- C-C: [CH2]CC(C)=O + C[CH][N+](=O)[O-]; 3.838
- C-C: [CH2]C(C)=O + [CH2]C(C)[N+](=O)[O-]; 3.786
- C-C: [CH3] + CC(CC[C]=O)[N+](=O)[O-]; 3.745
- C-C: C[C]=O + [CH2]CC(C)[N+](=O)[O-]; 3.710
- C-N: C[CH]CCC(C)=O + O=[N+][O-]; 2.807